**Reaction energies, computed (gas phase, 298.15 K, from a machine-learned potential, ±4 kJ/mol)**

{"reaction": "Cc1ccc(C2=CC3CCC2C3)cc1 + hydrogen bromide, Br ⇌ Cc1ccc(C2(Br)CC3CCC2C3)cc1", "type": "addition of hydrogen bromide to the C=C bond", "delta_h_kj_per_mol": -68.5}
{"reaction": "Cc1ccc(C2=CC3CCC2C3)cc1 + chlorine, ClCl ⇌ Cc1ccc(C2=CC3CCC2C3Cl)cc1 + hydrogen chloride, Cl", "type": "chlorination of a saturated carbon", "delta_h_kj_per_mol": -136.5}
{"reaction": "Cc1ccc(C2=CC3CCC2C3)cc1 + bromine, BrBr ⇌ Cc1ccc(C2(Br)C3CCC(C3)C2Br)cc1", "type": "addition of bromine to the C=C bond", "delta_h_kj_per_mol": -105.5}
{"reaction": "Cc1ccc(C2=CC3CCC2C3)cc1 + chlorine, ClCl ⇌ Cc1ccc(C2=CC3CCC2C3)c(Cl)c1 + hydrogen chloride, Cl", "type": "chlorination of the aromatic ring", "delta_h_kj_per_mol": -117.5}
{"reaction": "Cc1ccc(C2=CC3CCC2C3)cc1 + hydrogen, [H][H] ⇌ Cc1ccc(C2CC3CCC2C3)cc1", "type": "hydrogenation of the C=C bond", "delta_h_kj_per_mol": -112.9}
{"reaction": "Cc1ccc(C2=CC3CCC2C3)cc1 + nitric acid, O[N+](=O)[O-] ⇌ Cc1ccc(C2=CC3CCC2C3)cc1[N+](=O)[O-] + water, O", "type": "nitration of the aromatic ring with nitric acid", "delta_h_kj_per_mol": -122.8}
{"reaction": "Cc1ccc(C2=CC3CCC2C3)cc1 + water, O ⇌ Cc1ccc(C2(O)CC3CCC2C3)cc1", "type": "addition of water to the C=C bond", "delta_h_kj_per_mol": -42.8}
{"reaction": "Cc1ccc(C2=CC3CCC2C3)cc1 + hydrogen chloride, Cl ⇌ Cc1ccc(C2(Cl)CC3CCC2C3)cc1", "type": "addition of hydrogen chloride to the C=C bond", "delta_h_kj_per_mol": -59.7}
{"reaction": "CC1(NO)CCCC2NCCC21S(N)(=O)=O + chlorine, ClCl ⇌ CC1(NO)CCCC2NC(Cl)CC21S(N)(=O)=O + hydrogen chloride, Cl", "type": "chlorination of a saturated carbon", "delta_h_kj_per_mol": -124.0}
{"reaction": "CC1(NO)CCCC2NCCC21S(N)(=O)=O + chlorine, ClCl ⇌ CC1(NO)CCCC2NCC(Cl)C21S(N)(=O)=O + hydrogen chloride, Cl", "type": "chlorination of a saturated carbon", "delta_h_kj_per_mol": -91.6}
{"reaction": "FC(F)(F)c1ccc(-n2cccc2)cc1 + nitric acid, O[N+](=O)[O-] ⇌ O=[N+]([O-])c1cc(C(F)(F)F)ccc1-n1cccc1 + water, O", "type": "nitration of the aromatic ring with nitric acid", "delta_h_kj_per_mol": -90.2}
{"reaction": "FC(F)(F)c1ccc(-n2cccc2)cc1 + methane, C ⇌ Cc1ccc(-n2cccc2)cc1 + fluoroform, FC(F)F", "type": "exchange of groups with methane", "delta_h_kj_per_mol": 22.0}
{"reaction": "FC(F)(F)c1ccc(-n2cccc2)cc1 + chlorine, ClCl ⇌ FC(F)(F)c1ccc(-n2cccc2)c(Cl)c1 + hydrogen chloride, Cl", "type": "chlorination of the aromatic ring", "delta_h_kj_per_mol": -106.1}
{"reaction": "FC(F)(F)c1ccc(-n2cccc2)cc1 + chlorine, ClCl ⇌ FC(F)(F)c1ccc(-n2ccc(Cl)c2)cc1 + hydrogen chloride, Cl", "type": "chlorination of the aromatic ring", "delta_h_kj_per_mol": -112.6}
{"reaction": "FC(F)(F)c1ccc(-n2cccc2)cc1 + nitric acid, O[N+](=O)[O-] ⇌ O=[N+]([O-])c1cc(-n2cccc2)ccc1C(F)(F)F + water, O", "type": "nitration of the aromatic ring with nitric acid", "delta_h_kj_per_mol": -89.6}
{"reaction": "CC(=O)Oc1ccnc(-c2ccccc2)n1 + chlorine, ClCl ⇌ CC(=O)Oc1ccnc(-c2ccc(Cl)cc2)n1 + hydrogen chloride, Cl", "type": "chlorination of the aromatic ring", "delta_h_kj_per_mol": -124.3}
{"reaction": "CC(=O)Oc1ccnc(-c2ccccc2)n1 + nitric acid, O[N+](=O)[O-] ⇌ CC(=O)Oc1ccnc(-c2ccccc2[N+](=O)[O-])n1 + water, O", "type": "nitration of the aromatic ring with nitric acid", "delta_h_kj_per_mol": -101.4}
{"reaction": "CC(=O)Oc1ccnc(-c2ccccc2)n1 + chlorine, ClCl ⇌ O=C(CCl)Oc1ccnc(-c2ccccc2)n1 + hydrogen chloride, Cl", "type": "chlorination of a saturated carbon", "delta_h_kj_per_mol": -93.6}
{"reaction": "CC(=O)Oc1ccnc(-c2ccccc2)n1 + nitric acid, O[N+](=O)[O-] ⇌ CC(=O)Oc1ccnc(-c2ccc([N+](=O)[O-])cc2)n1 + water, O", "type": "nitration of the aromatic ring with nitric acid", "delta_h_kj_per_mol": -127.5}
{"reaction": "CC(=O)Oc1ccnc(-c2ccccc2)n1 + water, O ⇌ acetic acid, CC(=O)O + Oc1ccnc(-c2ccccc2)n1", "type": "hydrolysis of the C(=O)-O bond", "delta_h_kj_per_mol": -35.5}
{"reaction": "CC(=O)Oc1ccnc(-c2ccccc2)n1 + methane, C ⇌ ethane, CC + O=COc1ccnc(-c2ccccc2)n1", "type": "exchange of groups with methane", "delta_h_kj_per_mol": 40.6}
{"reaction": "CC(=O)Oc1ccnc(-c2ccccc2)n1 + chlorine, ClCl ⇌ CC(=O)Oc1cc(Cl)nc(-c2ccccc2)n1 + hydrogen chloride, Cl", "type": "chlorination of the aromatic ring", "delta_h_kj_per_mol": -127.6}